Computed reaction thermochemistry (isolated molecules, 298.15 K, from a machine-learned potential, ±3 kJ/mol)

| reaction | ΔH (kJ/mol) | Gibbs energy of reaction (kJ/mol) |
| --- | --- | --- |
| C1NC2COCC2O1 + ClCl -> ClC1OCC2NCOC21 + Cl | -145.6 | -143.3 |
| C1NC2COCC2O1 + ClCl -> ClC1NC2COCC2O1 + Cl | -139.3 | -139.3 |
| C1NC2COSC2N1 + ClCl -> ClC12NCNC1COS2 + Cl | -124.0 | -121.7 |
| C1NC2COSC2N1 + ClCl -> ClC12COSC1NCN2 + Cl | -134.1 | -131.5 |
| C1NC2CSC2O1 + ClCl -> ClC1NC2CSC2O1 + Cl | -124.6 | -123.8 |
| C1NC2CSC2O1 + ClCl -> ClC12CSC1OCN2 + Cl | -122.8 | -121.4 |
| C1NC2CSNC2CO1 + ClCl -> ClC1SNC2COCNC21 + Cl | -126.0 | -123.8 |
| C1NC2CSNC2CO1 + ClCl -> ClC12CSNC1COCN2 + Cl | -154.9 | -151.8 |
| C1NC2NCOC2N1 + ClCl -> ClC1NC2NCOC2N1 + Cl | -162.2 | -161.4 |
| C1NC2NCOC2N1 + ClCl -> ClC12NCNC1OCN2 + Cl | -133.1 | -130.6 |
| C1NC2OCC2S1 + ClCl -> ClC1NC2OCC2S1 + Cl | -123.7 | -121.7 |
| C1NC2OCC2S1 + OO -> O=S1CNC2OCC21 + O | -212.9 | -206.9 |
| C1NC2OCOC2O1 + ClCl -> ClC1OC2NCOC2O1 + Cl | -151.0 | -147.9 |
| C1NC2OCOC2O1 + ClCl -> ClC12NCOC1OCO2 + Cl | -126.0 | -123.5 |
| C1NC2SCCC2O1 + ClCl -> ClC12CCSC1NCO2 + Cl | -143.8 | -141.2 |
| C1NC2SCCC2O1 + ClCl -> ClC12NCOC1CCS2 + Cl | -120.2 | -118.0 |